Reaction energies (computed, gas phase, 298.15 K, ±2 kJ/mol)

| reaction | type | ΔH (kJ/mol) | ΔG (kJ/mol) | log10 K |
| --- | --- | --- | --- | --- |
| CSc1nonc1[N+](=O)[O-] + O (water) → CSc1cnon1 + O[N+](=O)[O-] (nitric acid) | reverse of the nitration of the aromatic ring with nitric acid | 78 | 71 | -12.5 |
| CSc1nonc1Cl + Cl (hydrogen chloride) → CSc1cnon1 + ClCl (chlorine) | reverse of the chlorination of the aromatic ring | 104 | 102 | -17.8 |
| CS(=O)c1cnon1 + O (water) → CSc1cnon1 + OO (hydrogen peroxide) | reverse of the oxidation of the sulfur atom with hydrogen peroxide | 188 | 183 | -32.0 |
| ClCSc1cnon1 + Cl (hydrogen chloride) → CSc1cnon1 + ClCl (chlorine) | reverse of the chlorination of a saturated carbon | 101 | 98 | -17.2 |